Conformers (computed, isolated molecules, atoms numbered as in the SMILES, hydrogens last, ±0.4 kJ/mol)

CNC[C@H](O[C@]12[C@H](O)CC[C@@H]1OCO[C@@H]2[N+](=O)[O-])c1nnno1

| conformer | shape | relative energy (kJ/mol) |
| --- | --- | --- |
| 1 | C1-N2-C3-C4 -178°; N2-C3-C4-O5 -58°; C3-C4-O5-C6 155°; C4-O5-C6-C7 -168°; C6-C7-O8-H32 -39°; O5 on C6 axial; C7 on C6 equatorial; C10 on C11 equatorial; N16 on C15 equatorial; hydrogen bond O8-H···O5 2.10 Å | 0.00 |
| 2 | C1-N2-C3-C4 -170°; N2-C3-C4-O5 178°; C3-C4-O5-C6 156°; C4-O5-C6-C7 -179°; C6-C7-O8-H32 65°; O5 on C6 axial; C7 on C6 equatorial; C10 on C11 equatorial; N16 on C15 equatorial; hydrogen bond O8-H···O18 2.11 Å | 0.58 |
| 3 | C1-N2-C3-C4 -178°; N2-C3-C4-O5 173°; C3-C4-O5-C6 159°; C4-O5-C6-C7 -173°; C6-C7-O8-H32 65°; O5 on C6 axial; C7 on C6 equatorial; C10 on C11 equatorial; N16 on C15 equatorial; hydrogen bond O8-H···O17 2.09 Å | 2.06 |
| 4 | C1-N2-C3-C4 -178°; N2-C3-C4-O5 61°; C3-C4-O5-C6 139°; C4-O5-C6-C7 -179°; C6-C7-O8-H32 64°; O5 on C6 axial; C7 on C6 equatorial; C10 on C11 equatorial; N16 on C15 equatorial; hydrogen bond O8-H···O17 2.09 Å | 2.49 |
| 5 | C1-N2-C3-C4 -62°; N2-C3-C4-O5 68°; C3-C4-O5-C6 158°; C4-O5-C6-C7 -174°; C6-C7-O8-H32 65°; O5 on C6 axial; C7 on C6 equatorial; C10 on C11 equatorial; N16 on C15 equatorial; hydrogen bond O8-H···O17 2.09 Å | 6.53 |

CNC[C@H](O[C@]12[C@@H](CC[C@H]1O)OCO[C@H]2[N+](=O)[O-])c1nnno1

| conformer | shape | relative energy (kJ/mol) |
| --- | --- | --- |
| 1 | C1-N2-C3-C4 81°; N2-C3-C4-O5 173°; C3-C4-O5-C6 140°; C4-O5-C6-C7 164°; C9-C10-O11-H37 -166°; O5 on C6 axial; C10 on C6 equatorial; C8 on C7 equatorial; N16 on C15 equatorial | 0.00 |
| 2 | C1-N2-C3-C4 -89°; N2-C3-C4-O5 -75°; C3-C4-O5-C6 150°; C4-O5-C6-C7 -33°; C9-C10-O11-H37 -168°; O5 on C6 axial; C10 on C6 equatorial; C8 on C7 equatorial; N16 on C15 equatorial; hydrogen bond O11-H···O17 2.26 Å | 2.13 |
| 3 | C1-N2-C3-C4 158°; N2-C3-C4-O5 174°; C3-C4-O5-C6 134°; C4-O5-C6-C7 167°; C9-C10-O11-H37 -167°; O5 on C6 axial; C10 on C6 equatorial; C8 on C7 equatorial; N16 on C15 equatorial; hydrogen bond O11-H···O18 2.29 Å | 7.14 |
| 4 | C1-N2-C3-C4 -69°; N2-C3-C4-O5 -62°; C3-C4-O5-C6 159°; C4-O5-C6-C7 -168°; C9-C10-O11-H37 -163°; O5 on C6 axial; C10 on C6 equatorial; C8 on C7 equatorial; N16 on C15 equatorial | 7.92 |
| 5 | C1-N2-C3-C4 79°; N2-C3-C4-O5 171°; C3-C4-O5-C6 146°; C4-O5-C6-C7 153°; C9-C10-O11-H37 -69° | 9.86 |

CNC[C@H](O[C@]12[C@@H](O)CC[C@H]1OCO[C@@H]2[N+](=O)[O-])c1nnno1

| conformer | shape | relative energy (kJ/mol) |
| --- | --- | --- |
| 1 | C1-N2-C3-C4 -89°; N2-C3-C4-O5 -72°; C3-C4-O5-C6 113°; C4-O5-C6-C7 -18°; C6-C7-O8-H32 -40°; hydrogen bond O8-H···O18 1.98 Å | 0.00 |
| 2 | C1-N2-C3-C4 83°; N2-C3-C4-O5 -87°; C3-C4-O5-C6 153°; C4-O5-C6-C7 46°; C6-C7-O8-H32 -61°; hydrogen bond O8-H···N20 2.04 Å | 0.15 |
| 3 | C1-N2-C3-C4 -149°; N2-C3-C4-O5 65°; C3-C4-O5-C6 144°; C4-O5-C6-C7 121°; C6-C7-O8-H32 -57°; hydrogen bond O8-H···O17 2.12 Å | 3.88 |
| 4 | C1-N2-C3-C4 179°; N2-C3-C4-O5 -62°; C3-C4-O5-C6 159°; C4-O5-C6-C7 138°; C6-C7-O8-H32 -68° | 4.54 |
| 5 | C1-N2-C3-C4 165°; N2-C3-C4-O5 -70°; C3-C4-O5-C6 125°; C4-O5-C6-C7 155°; C6-C7-O8-H32 -42°; O5 on C6 axial; C7 on C6 equatorial; C10 on C11 axial; N16 on C15 equatorial; hydrogen bond O8-H···O18 1.97 Å | 8.71 |